Effects of one substituent (calculated, gas phase, 298.15 K, machine-learned potential, ±0.5 kcal/mol)

Bond dissociation enthalpy:

substituent: molecule | product | bond dissociation enthalpy (kcal/mol)
carbamoyl: NC(=O)CNC(=O)NCS | [NH]CC(N)=O + O=[C]NCS | 93.2
aminomethyl: NCCNC(=O)NCS | [NH]CCN + O=[C]NCS | 94.9
hydroxymethyl: O=C(NCS)NCCO | O=[C]NCS + [NH]CCO | 95.4
cyano: N#CCNC(=O)NCS | N#CC[NH] + O=[C]NCS | 95.5
isopropyl: CC(C)CNC(=O)NCS | CC(C)C[NH] + O=[C]NCS | 95.6
fluoro: O=C(NCF)NCS | O=[C]NCS + [NH]CF | 95.6
ethynyl: C#CCNC(=O)NCS | C#CC[NH] + O=[C]NCS | 95.6
H: CNC(=O)NCS | C[NH] + O=[C]NCS | 95.7
chloro: O=C(NCS)NCCl | O=[C]NCS + [NH]CCl | 95.8
amino: NCNC(=O)NCS | [NH]CN + O=[C]NCS | 95.8
carboxy: O=C(O)CNC(=O)NCS | [NH]CC(=O)O + O=[C]NCS | 95.8
methoxycarbonyl: COC(=O)CNC(=O)NCS | COC(=O)C[NH] + O=[C]NCS | 95.9
tert-butyl: CC(C)(C)CNC(=O)NCS | CC(C)(C)C[NH] + O=[C]NCS | 95.9
methyl: CCNC(=O)NCS | CC[NH] + O=[C]NCS | 95.9
phenyl: O=C(NCS)NCc1ccccc1 | O=[C]NCS + [NH]Cc1ccccc1 | 95.9
cyclopropyl: O=C(NCS)NCC1CC1 | O=[C]NCS + [NH]CC1CC1 | 95.9
ethyl: CCCNC(=O)NCS | CCC[NH] + O=[C]NCS | 96.0
nitro: O=C(NCS)NC[N+](=O)[O-] | O=[C]NCS + [NH]C[N+](=O)[O-] | 96.0
acetyl: CC(=O)CNC(=O)NCS | CC(=O)C[NH] + O=[C]NCS | 96.2
methylthio: CSCNC(=O)NCS | CSC[NH] + O=[C]NCS | 96.2
bromo: O=C(NCS)NCBr | O=[C]NCS + [NH]CBr | 96.3
vinyl: C=CCNC(=O)NCS | C=CC[NH] + O=[C]NCS | 96.3
mercapto: O=C(NCS)NCS | O=[C]NCS + [NH]CS | 96.4
trifluoromethyl: O=C(NCS)NCC(F)(F)F | O=[C]NCS + [NH]CC(F)(F)F | 96.6
benzyl: O=C(NCS)NCCc1ccccc1 | O=[C]NCS + [NH]CCc1ccccc1 | 96.6
formyl: O=CCNC(=O)NCS | [NH]CC=O + O=[C]NCS | 96.9
methoxy: COCNC(=O)NCS | COC[NH] + O=[C]NCS | 97.7
methylsulfonyl: CS(=O)(=O)CNC(=O)NCS | CS(=O)(=O)C[NH] + O=[C]NCS | 97.9
hydroxy: O=C(NCO)NCS | O=[C]NCS + [NH]CO | 97.9
dimethylamino: CN(C)CNC(=O)NCS | CN(C)C[NH] + O=[C]NCS | 98.5
acetamido: CC(=O)NCNC(=O)NCS | CC(=O)NC[NH] + O=[C]NCS | 98.9
acetoxy: CC(=O)OCNC(=O)NCS | CC(=O)OC[NH] + O=[C]NCS | 98.9

Hydrogenation of the C=C bond with [H][H]:

substituent: molecule | product | reaction enthalpy (kcal/mol)
methoxy: C#CC1=CC(OC)C1 | C#CC1CC(OC)C1 | -30.7
carboxy: C#CC1=CC(C(=O)O)C1 | C#CC1CC(C(=O)O)C1 | -30.0
cyanomethyl: C#CC1=CC(CC#N)C1 | C#CC1CC(CC#N)C1 | -29.5
4-aminophenyl: C#CC1=CC(c2ccc(N)cc2)C1 | C#CC1CC(c2ccc(N)cc2)C1 | -29.3
4-fluorophenyl: C#CC1=CC(c2ccc(F)cc2)C1 | C#CC1CC(c2ccc(F)cc2)C1 | -29.3
H: C#CC1=CCC1 | C#CC1CCC1 | -28.9

Proton affinity:

substituent: molecule | product | proton affinity (kcal/mol)
nitro: CC(=O)C(O)C(=O)OC[N+](=O)[O-] | CC(=O)C(O)C(=[OH+])OC[N+](=O)[O-] | 188.6
cyano: CC(=O)C(O)C(=O)OCC#N | CC(=O)C(O)C(=[OH+])OCC#N | 189.9
bromo: CC(=O)C(O)C(=O)OCBr | CC(=O)C(O)C(=[OH+])OCBr | 194.8
methylsulfonyl: CC(=O)C(O)C(=O)OCS(C)(=O)=O | CC(=O)C(O)C(=[OH+])OCS(C)(=O)=O | 195.4
trifluoromethyl: CC(=O)C(O)C(=O)OCC(F)(F)F | CC(=O)C(O)C(=[OH+])OCC(F)(F)F | 195.6
fluoro: CC(=O)C(O)C(=O)OCF | CC(=O)C(O)C(=[OH+])OCF | 196.1
chloro: CC(=O)C(O)C(=O)OCCl | CC(=O)C(O)C(=[OH+])OCCl | 196.8
formyl: CC(=O)C(O)C(=O)OCC=O | CC(=O)C(O)C(=[OH+])OCC=O | 199.3
carboxy: CC(=O)C(O)C(=O)OCC(=O)O | CC(=O)C(O)C(=[OH+])OCC(=O)O | 199.5
ethynyl: C#CCOC(=O)C(O)C(C)=O | C#CCOC(=[OH+])C(O)C(C)=O | 200.2
hydroxy: CC(=O)C(O)C(=O)OCO | CC(=O)C(O)C(=[OH+])OCO | 200.3
mercapto: CC(=O)C(O)C(=O)OCS | CC(=O)C(O)C(=[OH+])OCS | 200.6
methylthio: CSCOC(=O)C(O)C(C)=O | CSCOC(=[OH+])C(O)C(C)=O | 202.0
H: COC(=O)C(O)C(C)=O | COC(=[OH+])C(O)C(C)=O | 202.3
acetoxy: CC(=O)OCOC(=O)C(O)C(C)=O | CC(=O)OCOC(=[OH+])C(O)C(C)=O | 202.4
methoxycarbonyl: COC(=O)COC(=O)C(O)C(C)=O | COC(=O)COC(=[OH+])C(O)C(C)=O | 202.6
methoxy: COCOC(=O)C(O)C(C)=O | COCOC(=[OH+])C(O)C(C)=O | 202.8
acetyl: CC(=O)COC(=O)C(O)C(C)=O | CC(=O)COC(=[OH+])C(O)C(C)=O | 202.8
vinyl: C=CCOC(=O)C(O)C(C)=O | C=CCOC(=[OH+])C(O)C(C)=O | 203.4
ethyl: CCCOC(=O)C(O)C(C)=O | CCCOC(=[OH+])C(O)C(C)=O | 203.7
hydroxymethyl: CC(=O)C(O)C(=O)OCCO | CC(=O)C(O)C(=[OH+])OCCO | 203.9
isopropyl: CC(=O)C(O)C(=O)OCC(C)C | CC(=O)C(O)C(=[OH+])OCC(C)C | 204.4
methyl: CCOC(=O)C(O)C(C)=O | CCOC(=[OH+])C(O)C(C)=O | 204.6
tert-butyl: CC(=O)C(O)C(=O)OCC(C)(C)C | CC(=O)C(O)C(=[OH+])OCC(C)(C)C | 204.7
phenyl: CC(=O)C(O)C(=O)OCc1ccccc1 | CC(=O)C(O)C(=[OH+])OCc1ccccc1 | 205.2
cyclopropyl: CC(=O)C(O)C(=O)OCC1CC1 | CC(=O)C(O)C(=[OH+])OCC1CC1 | 206.0
benzyl: CC(=O)C(O)C(=O)OCCc1ccccc1 | CC(=O)C(O)C(=[OH+])OCCc1ccccc1 | 206.1